Enthalpies of isomers of C5H9FO2S2, computed (gas phase, 298.15 K, from a machine-learned potential, ±0.8 kJ/mol):

isomer: enthalpy above the lowest of these (kJ/mol)
CS(=O)(=O)[C@@H]1CS[C@@H](F)C1: 0.0
CS(=O)(=O)[C@@H]1CS[C@H](F)C1: 7.2